Calculated enthalpies of homolysis of NCc1ccc(Cl)o1 (gas phase, 298.15 K, from a machine-learned potential, ±0.5 kcal/mol)

bond,radicals formed,enthalpy of homolysis (kcal/mol)
C-H,NCc1c[c]c(Cl)o1 + hydrogen atom ([H]),121.0
C-H,NCc1[c]cc(Cl)o1 + hydrogen atom ([H]),119.9
C-C,[CH2]N + Clc1cc[c]o1,105.6
N-H,[NH]Cc1ccc(Cl)o1 + hydrogen atom ([H]),101.4
C-Cl,NCc1cc[c]o1 + chlorine atom ([Cl]),101.1
C-H,N[CH]c1ccc(Cl)o1 + hydrogen atom ([H]),78.9
C-N,amino radical ([NH2]) + [CH2]c1ccc(Cl)o1,69.9